Computed conformers (gas phase, atoms numbered as in the SMILES, hydrogens last, ±0.1 kcal/mol)

**O=C(O)[C@H]1[C@@H]2[C@@H](c3ccc(C(F)(F)F)cc3)[C@H]12**

conformer,shape,energy above the lowest (kcal/mol)
1,O1-C2-O3-H18 0°; O1-C2-C4-C5 -33°; C5-C6-C7-C8 -146°; C9-C10-C11-F12 -151°,0.00
2,O1-C2-O3-H18 0°; O1-C2-C4-C5 -33°; C5-C6-C7-C8 125°; C9-C10-C11-F12 89°,2.35
3,O1-C2-O3-H18 0°; O1-C2-C4-C5 146°; C5-C6-C7-C8 113°; C9-C10-C11-F12 -29°,2.91
4,O1-C2-O3-H18 180°; O1-C2-C4-C5 146°; C5-C6-C7-C8 125°; C9-C10-C11-F12 89°,7.83

**O=C(O)[C@H]1[C@@H]2[C@@H](c3ccc(F)cc3)[C@H]12**

conformer,shape,energy above the lowest (kcal/mol)
1,O1-C2-O3-H15 0°; O1-C2-C4-C5 -33°; C5-C6-C7-C8 34°,0.00
2,O1-C2-O3-H15 0°; O1-C2-C4-C5 -33°; C5-C6-C7-C8 117°,2.13
3,O1-C2-O3-H15 0°; O1-C2-C4-C5 -32°; C5-C6-C7-C8 125°,2.15
4,O1-C2-O3-H15 0°; O1-C2-C4-C5 146°; C5-C6-C7-C8 136°,2.69
5,O1-C2-O3-H15 180°; O1-C2-C4-C5 146°; C5-C6-C7-C8 125°,7.36

**O=C(O)[C@H]1[C@@H]2[C@@H](c3ccco3)[C@H]12**

conformer,shape,energy above the lowest (kcal/mol)
1,O1-C2-O3-H13 0°; O1-C2-C4-C5 -33°; C5-C6-C7-C8 34°,0.00
2,O1-C2-O3-H13 0°; O1-C2-C4-C5 147°; C5-C6-C7-C8 -147°,0.15
3,O1-C2-O3-H13 0°; O1-C2-C4-C5 146°; C5-C6-C7-C8 35°,0.70
4,O1-C2-O3-H13 0°; O1-C2-C4-C5 -32°; C5-C6-C7-C8 136°,1.88

**O=C(O)C[C@@H]1[C@@H]2[C@H](B(O)O)[C@H]12**

conformer,shape,energy above the lowest (kcal/mol)
1,O1-C2-O3-H12 -1°; O1-C2-C4-C5 83°; C2-C4-C5-C6 -61°; C6-C7-B8-O9 13°; C7-B8-O9-H18 -7°; hydrogen bond O9-H···O1 1.87 Å,0.00
2,O1-C2-O3-H12 0°; O1-C2-C4-C5 79°; C2-C4-C5-C6 -62°; C6-C7-B8-O9 21°; C7-B8-O9-H18 -10°; hydrogen bond O9-H···O1 1.92 Å,2.21
3,O1-C2-O3-H12 0°; O1-C2-C4-C5 95°; C2-C4-C5-C6 148°; C6-C7-B8-O9 79°; C7-B8-O9-H18 -4°,3.82
4,O1-C2-O3-H12 0°; O1-C2-C4-C5 130°; C2-C4-C5-C6 -81°; C6-C7-B8-O9 -115°; C7-B8-O9-H18 4°,4.61

**O=C(O)C[C@H]1[C@@H]2[C@@H](c3cccs3)[C@H]12**

conformer,shape,energy above the lowest (kcal/mol)
1,O1-C2-O3-H14 1°; O1-C2-C4-C5 10°; C2-C4-C5-C6 91°; C6-C7-C8-C9 -146°,0.00
2,O1-C2-O3-H14 0°; O1-C2-C4-C5 -3°; C2-C4-C5-C6 -156°; C6-C7-C8-C9 124°,1.67
3,O1-C2-O3-H14 1°; O1-C2-C4-C5 -110°; C2-C4-C5-C6 79°; C6-C7-C8-C9 -49°,1.83
4,O1-C2-O3-H14 -1°; O1-C2-C4-C5 86°; C2-C4-C5-C6 -34°; C6-C7-C8-C9 121°,2.24
5,O1-C2-O3-H14 0°; O1-C2-C4-C5 -1°; C2-C4-C5-C6 -36°; C6-C7-C8-C9 35°,2.26

**O=C[C@@H]1[C@@H]2[C@H](c3cccs3)[C@H]12**

conformer,shape,energy above the lowest (kcal/mol)
1,O1-C2-C3-C4 -131°; C4-C5-C6-C7 45°,0.00
2,O1-C2-C3-C4 -107°; C4-C5-C6-C7 36°,0.09